# Acidities (computed, isolated molecules, 298.15 K, ±0.02 eV)

## C1CCC2CC2CNC1

ion formed: atom, deprotonation enthalpy (eV)
C1CCC2CC2C[N-]C1: N, 16.907

## C1CCC2CC2NC1

C1CCC2CC2[N-]C1: N, 16.724